Bond lengths and angles (calculated, isolated molecules, atoms numbered as in the SMILES, hydrogens last):

Cn1nccc1/N=N/[C@@]12CCS[C@@H]1C[C@@H](NN)OC2

| bond | length (Å) |
| --- | --- |
| C1-N2 | 1.447 |
| N2:N3 | 1.335 |
| N3:C4 | 1.339 |
| C4:C5 | 1.397 |
| C5:C6 | 1.386 |
| C6-N7 | 1.396 |
| N7=N8 | 1.248 |
| N8-C9 | 1.469 |
| C9-C10 | 1.529 |
| C10-C11 | 1.523 |
| C11-S12 | 1.823 |
| S12-C13 | 1.830 |
| C13-C14 | 1.527 |
| C14-C15 | 1.514 |
| C15-N16 | 1.426 |
| N16-N17 | 1.425 |
| C15-O18 | 1.436 |
| O18-C19 | 1.408 |
| C6:N2 | 1.357 |
| C13-C9 | 1.533 |
| C19-C9 | 1.531 |

| angle | value (degrees) |
| --- | --- |
| C1-N2-N3 | 120.0 |
| C1-N2-C6 | 127.9 |
| N3-N2-C6 | 111.9 |
| N2-N3-C4 | 105.0 |
| N3-C4-C5 | 112.0 |
| C4-C5-C6 | 103.8 |
| C5-C6-N7 | 134.7 |
| C5-C6-N2 | 107.3 |
| N7-C6-N2 | 118.0 |
| C6-N7-N8 | 113.7 |
| N7-N8-C9 | 114.2 |
| N8-C9-C10 | 107.3 |
| N8-C9-C13 | 115.8 |
| N8-C9-C19 | 105.9 |

Cn1nccc1OC(F)(F)F

| bond | length (Å) |
| --- | --- |
| C1-N2 | 1.445 |
| N2:N3 | 1.344 |
| N3:C4 | 1.331 |
| C4:C5 | 1.406 |
| C5:C6 | 1.373 |
| C6-O7 | 1.374 |
| O7-C8 | 1.357 |
| C8-F9 | 1.317 |
| C8-F10 | 1.327 |
| C8-F11 | 1.332 |
| C6:N2 | 1.348 |

| angle | value (degrees) |
| --- | --- |
| C1-N2-N3 | 120.8 |
| C1-N2-C6 | 128.1 |
| N3-N2-C6 | 111.0 |
| N2-N3-C4 | 105.0 |
| N3-C4-C5 | 112.2 |
| C4-C5-C6 | 102.9 |
| C5-C6-O7 | 131.4 |
| C5-C6-N2 | 108.8 |
| O7-C6-N2 | 119.8 |
| C6-O7-C8 | 115.4 |
| O7-C8-F9 | 107.4 |
| O7-C8-F10 | 112.2 |
| O7-C8-F11 | 111.8 |
| F9-C8-F10 | 108.9 |